## Calculated bond dissociation enthalpy by substituent (gas phase, 298.15 K, ±2 kJ/mol)

| substituent | molecule | product | bond dissociation enthalpy (kJ/mol) |
| --- | --- | --- | --- |
| phenyl | O=C1CCCC1c1ccccc1 | O=C1C[CH]CC1c1ccccc1 + [H] | 410.6 |
| silyl | O=C1CCCC1[SiH3] | O=C1C[CH]CC1[SiH3] + [H] | 411.0 |
| 2-oxopropyl | CC(=O)CC1CCCC1=O | CC(=O)CC1C[CH]CC1=O + [H] | 411.3 |
| 4-fluorophenyl | O=C1CCCC1c1ccc(F)cc1 | O=C1C[CH]CC1c1ccc(F)cc1 + [H] | 411.5 |
| fluoro | O=C1CCCC1F | O=C1C[CH]CC1F + [H] | 412.1 |
| dimethylamino | CN(C)C1CCCC1=O | CN(C)C1C[CH]CC1=O + [H] | 412.2 |
| methyl | CC1CCCC1=O | CC1C[CH]CC1=O + [H] | 412.3 |
| hydroxymethyl | O=C1CCCC1CO | O=C1C[CH]CC1CO + [H] | 412.4 |
| propargyl | C#CCC1CCCC1=O | C#CCC1C[CH]CC1=O + [H] | 412.5 |
| isopropyl | CC(C)C1CCCC1=O | CC(C)C1C[CH]CC1=O + [H] | 412.5 |
| allyl | C=CCC1CCCC1=O | C=CCC1C[CH]CC1=O + [H] | 412.7 |
| 4-nitrophenyl | O=C1CCCC1c1ccc([N+](=O)[O-])cc1 | O=C1C[CH]CC1c1ccc([N+](=O)[O-])cc1 + [H] | 412.7 |
| carboxymethyl | O=C(O)CC1CCCC1=O | O=C(O)CC1C[CH]CC1=O + [H] | 412.7 |
| mercapto | O=C1CCCC1S | O=C1C[CH]CC1S + [H] | 413.1 |
| 2-thienyl | O=C1CCCC1c1cccs1 | O=C1C[CH]CC1c1cccs1 + [H] | 413.2 |
| difluoromethyl | O=C1CCCC1C(F)F | O=C1C[CH]CC1C(F)F + [H] | 413.3 |
| carbamoyl | NC(=O)C1CCCC1=O | NC(=O)C1C[CH]CC1=O + [H] | 413.4 |
| 2-hydroxyethyl | O=C1CCCC1CCO | O=C1C[CH]CC1CCO + [H] | 413.4 |
| carboxy | O=C(O)C1CCCC1=O | O=C(O)C1C[CH]CC1=O + [H] | 413.6 |
| chloro | O=C1CCCC1Cl | O=C1C[CH]CC1Cl + [H] | 414.1 |

| substituent | molecule | product | bond dissociation enthalpy (kJ/mol) |
| --- | --- | --- | --- |
| carbamoyl | CN(CS)C(=O)CC(N)=O | CN([CH]S)C(=O)CC(N)=O + [H] | 387.3 |
| benzyl | CN(CS)C(=O)CCc1ccccc1 | CN([CH]S)C(=O)CCc1ccccc1 + [H] | 387.8 |
| ethyl | CCCC(=O)N(C)CS | CCCC(=O)N(C)[CH]S + [H] | 388.5 |
| isopropyl | CC(C)CC(=O)N(C)CS | CC(C)CC(=O)N(C)[CH]S + [H] | 388.6 |
| bromo | CN(CS)C(=O)CBr | CN([CH]S)C(=O)CBr + [H] | 390.3 |
| mercapto | CN(CS)C(=O)CS | CN([CH]S)C(=O)CS + [H] | 390.7 |
| ethynyl | C#CCC(=O)N(C)CS | C#CCC(=O)N(C)[CH]S + [H] | 390.7 |
| dimethylamino | CN(C)CC(=O)N(C)CS | CN(C)CC(=O)N(C)[CH]S + [H] | 390.8 |
| chloro | CN(CS)C(=O)CCl | CN([CH]S)C(=O)CCl + [H] | 391.0 |
| methylthio | CSCC(=O)N(C)CS | CSCC(=O)N(C)[CH]S + [H] | 391.1 |
| methoxy | COCC(=O)N(C)CS | COCC(=O)N(C)[CH]S + [H] | 391.3 |
| amino | CN(CS)C(=O)CN | CN([CH]S)C(=O)CN + [H] | 391.4 |
| tert-butyl | CN(CS)C(=O)CC(C)(C)C | CN([CH]S)C(=O)CC(C)(C)C + [H] | 391.5 |
| carboxy | CN(CS)C(=O)CC(=O)O | CN([CH]S)C(=O)CC(=O)O + [H] | 391.9 |
| cyano | CN(CS)C(=O)CC#N | CN([CH]S)C(=O)CC#N + [H] | 392.5 |
| vinyl | C=CCC(=O)N(C)CS | C=CCC(=O)N(C)[CH]S + [H] | 393.4 |
| methoxycarbonyl | COC(=O)CC(=O)N(C)CS | COC(=O)CC(=O)N(C)[CH]S + [H] | 394.7 |
| acetoxy | CC(=O)OCC(=O)N(C)CS | CC(=O)OCC(=O)N(C)[CH]S + [H] | 395.1 |
| H | CC(=O)N(C)CS | CC(=O)N(C)[CH]S + [H] | 397.2 |
| hydroxy | CN(CS)C(=O)CO | CN([CH]S)C(=O)CO + [H] | 399.2 |

| substituent | molecule | product | bond dissociation enthalpy (kJ/mol) |
| --- | --- | --- | --- |
| ethynyl | C#CCNC(=O)OCc1ccccc1 | C#C[CH2] + [NH]C(=O)OCc1ccccc1 | 345.2 |
| phenyl | O=C(NCc1ccccc1)OCc1ccccc1 | [NH]C(=O)OCc1ccccc1 + [CH2]c1ccccc1 | 353.2 |
| formyl | O=CCNC(=O)OCc1ccccc1 | [CH2]C=O + [NH]C(=O)OCc1ccccc1 | 374.9 |
| methylthio | CSCNC(=O)OCc1ccccc1 | [CH2]SC + [NH]C(=O)OCc1ccccc1 | 378.3 |
| mercapto | O=C(NCS)OCc1ccccc1 | [NH]C(=O)OCc1ccccc1 + [CH2]S | 380.8 |
| carboxy | O=C(O)CNC(=O)OCc1ccccc1 | [CH2]C(=O)O + [NH]C(=O)OCc1ccccc1 | 382.2 |
| acetyl | CC(=O)CNC(=O)OCc1ccccc1 | [CH2]C(C)=O + [NH]C(=O)OCc1ccccc1 | 383.1 |
| methoxycarbonyl | COC(=O)CNC(=O)OCc1ccccc1 | [CH2]C(=O)OC + [NH]C(=O)OCc1ccccc1 | 386.2 |
| amino | NCNC(=O)OCc1ccccc1 | [CH2]N + [NH]C(=O)OCc1ccccc1 | 389.6 |
| cyclopropyl | O=C(NCC1CC1)OCc1ccccc1 | [NH]C(=O)OCc1ccccc1 + [CH2]C1CC1 | 393.9 |
| acetamido | CC(=O)NCNC(=O)OCc1ccccc1 | [CH2]NC(C)=O + [NH]C(=O)OCc1ccccc1 | 394.2 |
| carbamoyl | NC(=O)CNC(=O)OCc1ccccc1 | [CH2]C(N)=O + [NH]C(=O)OCc1ccccc1 | 394.6 |
| methyl | CCNC(=O)OCc1ccccc1 | [CH2]C + [NH]C(=O)OCc1ccccc1 | 402.7 |
| isopropyl | CC(C)CNC(=O)OCc1ccccc1 | [CH2]C(C)C + [NH]C(=O)OCc1ccccc1 | 407.4 |
| trifluoromethyl | O=C(NCC(F)(F)F)OCc1ccccc1 | [NH]C(=O)OCc1ccccc1 + [CH2]C(F)(F)F | 407.7 |
| methoxy | COCNC(=O)OCc1ccccc1 | [CH2]OC + [NH]C(=O)OCc1ccccc1 | 407.8 |
| hydroxy | O=C(NCO)OCc1ccccc1 | [NH]C(=O)OCc1ccccc1 + [CH2]O | 412.6 |
| acetoxy | CC(=O)OCNC(=O)OCc1ccccc1 | [CH2]OC(C)=O + [NH]C(=O)OCc1ccccc1 | 418.7 |
| methylsulfonyl | CS(=O)(=O)CNC(=O)OCc1ccccc1 | [CH2]S(C)(=O)=O + [NH]C(=O)OCc1ccccc1 | 421.5 |
| fluoro | O=C(NCF)OCc1ccccc1 | [NH]C(=O)OCc1ccccc1 + [CH2]F | 427.1 |